Computed geometry and vibrations (gas phase, Å, at the energy minimum):

**C=CCC(=C)O, C5H8O**

14
C=CCC(=C)O C5H8O
C 1.163 2.033 -0.187
C 1.119 0.705 -0.251
C 0.446 -0.161 0.765
C -0.699 -0.965 0.227
C -1.267 -0.818 -0.970
O -1.101 -1.888 1.152
H 0.693 2.571 0.626
H 1.672 2.616 -0.941
H 1.595 0.194 -1.080
H 1.163 -0.869 1.188
H 0.082 0.445 1.597
H -0.914 -0.060 -1.648
H -2.095 -1.441 -1.279
H -1.857 -2.364 0.800

Vibrational wavenumbers, cm⁻¹: 73, 93, 247, 390, 411, 442, 482, 498, 647, 732, 818, 890, 930, 942, 977, 987, 1025, 1142, 1181, 1253, 1305, 1325, 1403, 1453, 1460, 1481, 1699, 1717, 3034, 3076, 3145, 3160, 3160, 3239, 3265, 3830
Zero-point energy: 3.218 eV
Entropy at 298.15 K (vibrations below 60 cm^-1 counted as 60): 340.1 J/(mol K)
Rotational constants (GHz): 8.254, 2.087, 1.775

**C=CC/C(O)=C\C1CCC1, C9H14O**

24
C=CC/C(O)=C\C1CCC1 C9H14O
C -1.932 3.162 1.983
C -1.435 1.949 1.743
C -1.153 1.418 0.367
C 0.327 1.289 0.133
O 1.032 2.448 0.343
C 0.989 0.205 -0.281
C 0.418 -1.119 -0.629
C 0.774 -1.748 -2.003
C 0.818 -3.127 -1.313
C 1.026 -2.388 0.026
H -2.205 3.824 1.170
H -2.097 3.516 2.990
H -1.168 1.303 2.573
H -1.633 0.451 0.231
H -1.568 2.106 -0.374
H 0.502 3.027 0.901
H 2.064 0.312 -0.391
H -0.665 -1.141 -0.503
H 0.079 -1.596 -2.826
H 1.770 -1.432 -2.313
H -0.154 -3.616 -1.346
H 1.582 -3.833 -1.630
H 2.086 -2.233 0.228
H 0.544 -2.778 0.920

Vibrational wavenumbers, cm⁻¹: 32, 66, 82, 123, 124, 207, 247, 329, 392, 411, 429, 457, 478, 559, 646, 684, 787, 803, 869, 879, 914, 920, 937, 946, 949, 969, 998, 1028, 1036, 1103, 1114, 1176, 1201, 1210, 1245, 1251, 1255, 1268, 1275, 1281, 1282, 1304, 1325, 1358, 1436, 1454, 1479, 1482, 1491, 1517, 1687, 1752, 3036, 3054, 3057, 3067, 3069, 3113, 3116, 3119, 3132, 3140, 3145, 3157, 3237, 3784
Zero-point energy: 5.733 eV
Entropy at 298.15 K (vibrations below 60 cm^-1 counted as 60): 428.7 J/(mol K)
Rotational constants (GHz): 3.167, 0.569, 0.531

**C=CC/C(O)=C\[C@@H]1CO1, C7H10O2**

19
C=CC/C(O)=C\[C@@H]1CO1 C7H10O2
C -2.224 1.469 -1.874
C -1.052 1.169 -1.313
C -0.665 -0.211 -0.869
C -0.671 -0.314 0.631
O -1.844 0.051 1.229
C 0.329 -0.755 1.399
C 1.642 -1.219 0.894
C 2.864 -0.455 1.159
O 2.280 -0.460 -0.143
H -2.955 0.698 -2.083
H -2.473 2.481 -2.158
H -0.331 1.955 -1.118
H 0.321 -0.468 -1.244
H -1.390 -0.930 -1.261
H -2.352 0.572 0.599
H 0.164 -0.809 2.467
H 1.765 -2.290 0.760
H 2.778 0.485 1.689
H 3.813 -0.968 1.234

Vibrational wavenumbers, cm⁻¹: 39, 52, 92, 148, 182, 246, 318, 404, 422, 437, 474, 555, 637, 676, 791, 833, 874, 905, 923, 948, 961, 982, 1031, 1100, 1112, 1124, 1164, 1175, 1217, 1260, 1279, 1298, 1313, 1332, 1395, 1442, 1454, 1478, 1526, 1686, 1755, 3037, 3112, 3115, 3139, 3142, 3162, 3175, 3210, 3235, 3777
Zero-point energy: 4.287 eV
Entropy at 298.15 K (vibrations below 60 cm^-1 counted as 60): 404.9 J/(mol K)
Rotational constants (GHz): 3.078, 0.957, 0.788

**C=CC/C(O)=C/CC#N, C7H9NO**

18
C=CC/C(O)=C/CC#N C7H9NO
C -2.366 -1.034 1.933
C -1.913 -0.801 0.700
C -1.309 0.505 0.272
C 0.176 0.377 0.090
O 0.859 -0.113 1.166
C 0.834 0.740 -1.012
C 2.324 0.622 -1.150
C 2.699 -0.143 -2.343
N 2.977 -0.740 -3.293
H -2.366 -0.256 2.685
H -2.766 -1.998 2.213
H -1.926 -1.594 -0.038
H -1.506 1.260 1.037
H -1.748 0.848 -0.664
H 0.231 -0.558 1.746
H 0.271 1.147 -1.838
H 2.789 1.606 -1.229
H 2.743 0.131 -0.274

Vibrational wavenumbers, cm⁻¹: 30, 64, 88, 117, 197, 254, 309, 341, 357, 429, 443, 512, 566, 610, 717, 800, 872, 923, 931, 954, 955, 974, 1028, 1091, 1123, 1190, 1245, 1247, 1301, 1316, 1329, 1356, 1402, 1455, 1476, 1480, 1686, 1768, 2296, 3038, 3055, 3107, 3120, 3141, 3162, 3210, 3239, 3774
Zero-point energy: 3.972 eV
Entropy at 298.15 K (vibrations below 60 cm^-1 counted as 60): 410.5 J/(mol K)
Rotational constants (GHz): 4.210, 0.671, 0.651

**C=CC/C(O)=C/S, C5H8OS**

15
C=CC/C(O)=C/S C5H8OS
C -0.078 2.568 0.420
C -0.159 1.315 0.864
C -1.047 0.272 0.265
C -0.322 -0.906 -0.310
O -1.173 -1.907 -0.621
C 1.004 -0.971 -0.507
S 1.717 -2.376 -1.302
H -0.660 2.898 -0.431
H 0.565 3.293 0.895
H 0.438 1.012 1.716
H -1.665 0.708 -0.523
H -1.735 -0.117 1.019
H -0.644 -2.619 -1.012
H 1.634 -0.132 -0.265
H 2.123 -3.038 -0.209

Vibrational wavenumbers, cm⁻¹: 68, 81, 168, 195, 235, 264, 389, 432, 518, 549, 644, 676, 760, 835, 912, 931, 944, 953, 983, 1025, 1140, 1163, 1252, 1285, 1320, 1333, 1417, 1460, 1478, 1683, 1699, 2667, 3035, 3078, 3145, 3158, 3228, 3240, 3665
Zero-point energy: 3.224 eV
Entropy at 298.15 K (vibrations below 60 cm^-1 counted as 60): 377.4 J/(mol K)
Rotational constants (GHz): 4.160, 1.111, 0.913

**C=CC/C(O)=C\S, C5H8OS**

15
C=CC/C(O)=C\S C5H8OS
C 0.868 2.434 0.095
C 0.991 1.127 -0.139
C 0.299 0.065 0.664
C -0.790 -0.588 -0.138
O -1.659 0.266 -0.750
C -1.006 -1.903 -0.273
S -0.102 -3.115 0.624
H 1.368 3.167 -0.521
H 0.279 2.799 0.927
H 1.589 0.787 -0.977
H -0.144 0.517 1.555
H 1.002 -0.701 0.986
H -1.264 1.145 -0.755
H -1.845 -2.231 -0.870
H 0.413 -3.768 -0.427

Vibrational wavenumbers, cm⁻¹: 65, 88, 186, 196, 204, 256, 414, 424, 442, 465, 562, 663, 808, 826, 920, 932, 953, 954, 979, 1030, 1120, 1198, 1254, 1282, 1308, 1327, 1383, 1456, 1482, 1686, 1714, 2678, 3039, 3117, 3141, 3159, 3192, 3238, 3772
Zero-point energy: 3.218 eV
Entropy at 298.15 K (vibrations below 60 cm^-1 counted as 60): 379.0 J/(mol K)
Rotational constants (GHz): 4.544, 1.105, 0.929